Isomers, calculated (isolated molecules, 298.15 K)

**C8H13NO2 (±0.9 kJ/mol)**

| isomer | enthalpy above the lowest of these (kJ/mol) |
| --- | --- |
| C#CCN(O)[C@@H]1C[C@H](OC)C1 | 0 |
| C#CCN(O)[C@@H]1C[C@@H](OC)C1 | 2 |

**C22H26O2 (±1.4 kJ/mol)**

| isomer | enthalpy above the lowest of these (kJ/mol) |
| --- | --- |
| Cc1ccc(C#CC2(O[C@H]3CC[C@H]4CCC[C@H]4C3)CC2)c(C=O)c1 | 1 |
| Cc1ccc(C#CC2(O[C@H]3CC[C@@H]4CCC[C@H]4C3)CC2)c(C=O)c1 | 1 |
| Cc1ccc(C#CC2(O[C@H]3CC[C@H]4CCC[C@@H]4C3)CC2)c(C=O)c1 | 0 |
| Cc1ccc(C#CC2(O[C@H]3CC[C@@H]4CCC[C@@H]4C3)CC2)c(C=O)c1 | 0 |

**C5H5ClN2O2S (±2 kJ/mol)**

| isomer | enthalpy above the lowest of these (kJ/mol) |
| --- | --- |
| NS(=O)(=O)c1cc(Cl)ccn1 | 60 |
| COC(=O)Nc1ncc(Cl)s1 | 0 |
| NS(=O)(=O)c1cccc(Cl)n1 | 54 |

**C15H18N2 (±1.1 kJ/mol)**

| isomer | enthalpy above the lowest of these (kJ/mol) |
| --- | --- |
| C=C[C@H](CN)C[C@@H](C=C)c1ccc(C#N)cc1 | 0 |
| C=C[C@H](CN)C[C@H](C=C)c1ccc(C#N)cc1 | 5 |

**C8H11PS (±0.8 kJ/mol)**

| isomer | enthalpy above the lowest of these (kJ/mol) |
| --- | --- |
| CP(C)/C=C/c1cccs1 | 0 |
| CP(C)/C=C\c1cccs1 | 12 |

**C6H10BClO5 (±1 kJ/mol)**

| isomer | enthalpy above the lowest of these (kJ/mol) |
| --- | --- |
| O=C(O)OB(O)[C@H]1CCC[C@H](Cl)O1 | 0 |
| O=C(O)OB(O)[C@H]1CCC[C@@H](Cl)O1 | 12 |